**Computed vibrations (isolated molecules, harmonic)**

C=CN(CC#N)C(=O)O, C5H6N2O2

Frequencies (harmonic, cm-1): 54, 93, 109, 156, 260, 269, 322, 377, 455, 499, 541, 584, 652, 695, 778, 813, 871, 928, 960, 997, 1069, 1140, 1205, 1308, 1350, 1372, 1388, 1456, 1476, 1491, 1694, 1801, 2300, 3075, 3149, 3180, 3253, 3275, 3808
Zero-point energy: 294 kJ/mol
Entropy at 298.15 K (vibrations below 60 cm^-1 counted as 60): 390.9 J/(mol K)
Rotational constants (GHz): 2.319, 1.355, 0.957

C=CN(Cc1ccccc1)C(=O)O, C10H11NO2

Frequencies (harmonic, cm-1): 21, 55, 72, 101, 151, 195, 239, 266, 341, 392, 409, 458, 477, 540, 570, 591, 627, 648, 697, 708, 744, 779, 816, 828, 858, 863, 917, 967, 988, 1000, 1006, 1019, 1050, 1061, 1098, 1128, 1173, 1199, 1201, 1233, 1297, 1321, 1349, 1362, 1373, 1396, 1453, 1481, 1488, 1497, 1535, 1636, 1656, 1692, 1790, 3063, 3130, 3165, 3180, 3180, 3189, 3198, 3209, 3248, 3274, 3813
Zero-point energy: 511 kJ/mol
Entropy at 298.15 K (vibrations below 60 cm^-1 counted as 60): 449.2 J/(mol K)
Rotational constants (GHz): 1.487, 0.519, 0.450

C=CN(N)C(=O)O, C3H6N2O2

Frequencies (harmonic, cm-1): 93, 149, 224, 244, 385, 410, 460, 584, 653, 702, 752, 775, 806, 848, 974, 1015, 1058, 1141, 1274, 1306, 1331, 1374, 1440, 1463, 1688, 1700, 1848, 3172, 3236, 3270, 3457, 3536, 3637
Zero-point energy: 269 kJ/mol
Entropy at 298.15 K (vibrations below 60 cm^-1 counted as 60): 344.6 J/(mol K)
Rotational constants (GHz): 5.076, 2.129, 1.512

C=CN(OC)C(=O)O, C4H7NO3

Frequencies (harmonic, cm-1): 88, 108, 114, 196, 199, 224, 367, 436, 468, 548, 576, 638, 699, 763, 770, 871, 994, 1004, 1078, 1111, 1182, 1229, 1244, 1297, 1319, 1440, 1466, 1485, 1495, 1514, 1696, 1798, 3043, 3126, 3160, 3181, 3239, 3281, 3806
Zero-point energy: 307 kJ/mol
Entropy at 298.15 K (vibrations below 60 cm^-1 counted as 60): 378.6 J/(mol K)
Rotational constants (GHz): 2.885, 1.934, 1.237

C=CN(S)C(=O)O, C3H5NO2S

Frequencies (harmonic, cm-1): 96, 123, 206, 250, 297, 356, 452, 512, 592, 611, 700, 734, 769, 879, 961, 1005, 1024, 1090, 1214, 1244, 1324, 1398, 1442, 1690, 1840, 2616, 3176, 3238, 3273, 3679
Zero-point energy: 220 kJ/mol
Entropy at 298.15 K (vibrations below 60 cm^-1 counted as 60): 356.0 J/(mol K)
Rotational constants (GHz): 3.105, 2.035, 1.240

C=CNC(=O)O, C3H5NO2

Frequencies (harmonic, cm-1): 103, 162, 205, 422, 497, 507, 549, 670, 696, 782, 859, 926, 1012, 1086, 1171, 1259, 1320, 1333, 1445, 1561, 1717, 1824, 3164, 3228, 3270, 3652, 3816
Zero-point energy: 223 kJ/mol
Entropy at 298.15 K (vibrations below 60 cm^-1 counted as 60): 326.6 J/(mol K)
Rotational constants (GHz): 10.323, 2.163, 1.789